Vibrations of CS[C@H](O)CC(=O)CS(C)(=O)=O, C6H12O4S2, calculated (gas phase, harmonic):

Frequencies (harmonic, cm-1): 51, 60, 72, 106, 125, 135, 144, 155, 208, 222, 235, 266, 304, 352, 379, 409, 441, 478, 503, 529, 579, 590, 712, 739, 778, 799, 868, 895, 934, 979, 982, 986, 995, 1030, 1082, 1118, 1176, 1189, 1211, 1249, 1264, 1318, 1355, 1362, 1373, 1390, 1440, 1450, 1459, 1468, 1474, 1475, 1494, 1770, 3052, 3057, 3058, 3072, 3095, 3118, 3144, 3153, 3159, 3166, 3177, 3732
Zero-point energy: 491 kJ/mol
Entropy at 298.15 K (vibrations below 60 cm^-1 counted as 60): 499.9 J/(mol K)
Rotational constants (GHz): 1.425, 0.388, 0.360